Bond lengths and angles, computed (isolated molecules, atoms numbered as in the SMILES, hydrogens last):

C#CC[C@H](Cc1cccs1)N=O

bond,length (Å)
C1#C2,1.205
C2-C3,1.460
C3-C4,1.521
C4-C5,1.535
C5-C6,1.498
C6:C7,1.369
C7:C8,1.421
C8:C9,1.366
C9:S10,1.711
C4-N11,1.494
N11=O12,1.205
S10:C6,1.720

angle,value (degrees)
C1-C2-C3,178.1
C2-C3-C4,110.8
C3-C4-C5,114.8
C3-C4-N11,113.5
C5-C4-N11,106.3
C4-C5-C6,113.4
C5-C6-C7,128.0
C5-C6-S10,121.3
C7-C6-S10,110.7
C6-C7-C8,113.0
C7-C8-C9,112.4
C8-C9-S10,111.5
C9-S10-C6,92.4
C4-N11-O12,114.6

C#CC[C@H](Cl)N=O

bond,length (Å)
C1#C2,1.204
C2-C3,1.459
C3-C4,1.526
C4-Cl5,1.757
C4-N6,1.501
N6=O7,1.195

angle,value (degrees)
C1-C2-C3,178.7
C2-C3-C4,112.5
C3-C4-Cl5,112.9
C3-C4-N6,107.0
Cl5-C4-N6,114.2
C4-N6-O7,115.8

C#CC[C@H](N=O)[Si](C)(C)C

bond,length (Å)
C1#C2,1.205
C2-C3,1.460
C3-C4,1.530
C4-N5,1.460
N5=O6,1.215
C4-Si7,1.929
Si7-C8,1.861
Si7-C9,1.861
Si7-C10,1.863

angle,value (degrees)
C1-C2-C3,178.9
C2-C3-C4,112.1
C3-C4-N5,113.7
C3-C4-Si7,115.3
N5-C4-Si7,104.3
C4-N5-O6,114.6
C4-Si7-C8,107.9
C4-Si7-C9,108.9
C4-Si7-C10,107.1
C8-Si7-C9,110.6
C8-Si7-C10,111.2
C9-Si7-C10,110.9